Reaction enthalpies from bond strengths (computed, gas phase, 298.15 K, bond dissociation enthalpies in kcal/mol, from a machine-learned potential, ±0.5 kcal/mol):

C#CCC(=O)N(C)CF + O → C#CCC(=O)O + CNCF: ΔH 3.6 kcal/mol
  broken: C-N in C#CCC(=O)N(C)CF 93.1, O-H in O 118.6
  formed: C-O in C#CCC(=O)O 109.0, N-H in CNCF 99.1

C#CCC(=O)N(C)CS + Br → C#CCC(=O)Br + CNCS: ΔH 15.5 kcal/mol
  broken: C-N in C#CCC(=O)N(C)CS 92.8, Br-H in Br 87.2
  formed: C-Br in C#CCC(=O)Br 68.8, N-H in CNCS 95.7

C#CCC(=O)N(C)C[N+](=O)[O-] + [H][H] → C + C#CCC(=O)NC[N+](=O)[O-]: ΔH -20.4 kcal/mol
  broken: C-N in C#CCC(=O)N(C)C[N+](=O)[O-] 93.1, H-H in [H][H] 104.1
  formed: C-H in C 104.7, N-H in C#CCC(=O)NC[N+](=O)[O-] 112.9

C#CCN(C)C(=O)CBr + Br → BrCBr + C#CCN(C)C=O: ΔH 10.4 kcal/mol
  broken: C-C in C#CCN(C)C(=O)CBr 82.9, Br-H in Br 87.2
  formed: C-Br in BrCBr 65.5, C-H in C#CCN(C)C=O 94.2